Computed proton affinities (isolated molecules, 298.15 K, machine-learned potential, ±0.5 kcal/mol):

C=CC(OCC=Cc1ccc(N)cc1)P(C)C

ion formed                        atom  proton affinity (kcal/mol)
C=CC(OCC=Cc1ccc(N)cc1)[PH+](C)C   P     235.1
C=CC(OCC=Cc1ccc([NH3+])cc1)P(C)C  N     213.0
C=CC([OH+]CC=Cc1ccc(N)cc1)P(C)C   O     211.9

C1CNC2NCCC2C1

ion formed          atom  proton affinity (kcal/mol)
C1C[NH2+]C2NCCC2C1  N     235.0
C1CNC2[NH2+]CCC2C1  N     232.9

C#Cc1cccnc1O[N+](=O)[O-]

ion formed                    atom  proton affinity (kcal/mol)
C#Cc1ccc[nH+]c1O[N+](=O)[O-]  N     214.0